## Computed enthalpies of isomers (isolated molecules, 298.15 K)

### C8H17NO (±0.8 kJ/mol)

| isomer | relative enthalpy (kJ/mol) |
| --- | --- |
| C/N=C(/CCOC)C(C)C | 3.9 |
| C/N=C(\CCOC)C(C)C | 0.0 |

### C12H17ClFN3O2 (±3 kJ/mol)

| isomer | relative enthalpy (kJ/mol) |
| --- | --- |
| CC(C)(C)[C@H]1CCC[C@@H](F)[C@]1(Cl)C(=O)c1nnon1 | 192.5 |
| COC(=O)[C@]1(C)[C@H](Cl)CCN(C#N)[C@@H]2CNC[C@@]21F | 0.0 |

### C8H9NO2 (±0.9 kJ/mol)

| isomer | relative enthalpy (kJ/mol) |
| --- | --- |
| N#C[C@H]1CC[C@@H]([C@H]2CO2)C1=O | 3.6 |
| N#C[C@H]1CC[C@@H]([C@@H]2CO2)C1=O | 1.3 |
| N#C[C@H]1CC[C@H]([C@@H]2CO2)C1=O | 0.1 |
| N#C[C@H]1CC[C@H]([C@H]2CO2)C1=O | 0.0 |

### C12H17ClSi (±1 kJ/mol)

| isomer | relative enthalpy (kJ/mol) |
| --- | --- |
| C/C(=C/c1ccc(Cl)cc1)[Si](C)(C)C | 5.7 |
| C/C(=C\c1ccc(Cl)cc1)[Si](C)(C)C | 0.0 |

### C5H11BO3 (±1.7 kJ/mol)

| isomer | relative enthalpy (kJ/mol) |
| --- | --- |
| OB(O)[C@H]1CC[C@@H](O)C1 | 26.2 |
| COCBCOC(C)=O | 436.6 |
| OB(O)OCC1CCC1 | 6.2 |
| C=C(C)[C@H](O)CB(O)O | 70.3 |
| C=CC[C@H](O)CB(O)O | 82.6 |
| CC/C=C(\O)CB(O)O | 59.2 |
| CC(C)C(=O)CB(O)O | 0.0 |
| C/C(=C/B(O)O)CCO | 75.0 |

### C4H7BrO (±0.7 kJ/mol)

| isomer | relative enthalpy (kJ/mol) |
| --- | --- |
| CC/C(O)=C\Br | 18.4 |
| CC/C(O)=C/Br | 0.0 |

### C10H8ClF3O (±3 kJ/mol)

| isomer | relative enthalpy (kJ/mol) |
| --- | --- |
| O=C[C@H](CC(F)(F)F)c1ccc(Cl)cc1 | 21.3 |
| FC(F)(F)CO/C=C/c1ccc(Cl)cc1 | 98.9 |
| FC(F)(F)Oc1cccc(/C=C/CCl)c1 | 65.8 |
| O[C@H](/C=C\Cl)c1ccc(C(F)(F)F)cc1 | 77.1 |
| O[C@H](/C=C/C(F)(F)F)c1ccc(Cl)cc1 | 72.0 |
| FC(F)(F)Oc1cc(Cl)c2c(c1)CCC2 | 0.0 |
| FC(F)(F)O[C@H]1C[C@@H]1c1ccc(Cl)cc1 | 97.5 |
| O=C(CCl)Cc1ccc(C(F)(F)F)cc1 | 17.7 |
| O=C(Cc1ccc(Cl)cc1)CC(F)(F)F | 8.1 |
| FC(F)(F)c1ccc([C@H]2O[C@@H]2CCl)cc1 | 111.0 |
| O=CC[C@H](Cl)c1ccc(C(F)(F)F)cc1 | 30.2 |

### C15H24N4S (±1.3 kJ/mol)

| isomer | relative enthalpy (kJ/mol) |
| --- | --- |
| C1CC[C@H]2C[C@@H]3[C@H](Cc4nnn[nH]4)CS[C@H]3CC[C@H]2C1 | 7.1 |
| C1CC[C@H]2C[C@H]3[C@@H](Cc4nnn[nH]4)CS[C@H]3CC[C@H]2C1 | 6.4 |
| C1CC[C@H]2C[C@H]3[C@H](Cc4nnn[nH]4)CS[C@@H]3CC[C@@H]2C1 | 0.0 |
| C1CC[C@H]2C[C@H]3[C@H](Cc4nnn[nH]4)CS[C@@H]3CC[C@H]2C1 | 2.2 |